**Reaction enthalpies from bond strengths, calculated (isolated molecules, 298.15 K, bond dissociation enthalpies in kJ/mol, from a machine-learned potential, ±2 kJ/mol)**

O=S1(=O)CCC=C1Br + N (ammonia) -> NC1=CCCS1(=O)=O + Br (hydrogen bromide)
Broken: C-Br in O=S1(=O)CCC=C1Br 348, N-H in N (ammonia) 449
Formed: C-N in NC1=CCCS1(=O)=O 454, Br-H in Br (hydrogen bromide) 365
ΔH = 797 - 819 = -22 kJ/mol